Calculated bond dissociation enthalpies (gas phase, 298.15 K, ±2 kJ/mol)

CNc1ccc(CNCCC2CCC(C(C)(C)C)C2)cc1

bond,radicals formed,bond dissociation enthalpy (kJ/mol)
C-N,[CH2]c1ccc(NC)cc1 + CC(C)(C)C1CCC(CC[NH])C1,298
C-N,[CH3] + CC(C)(C)C1CCC(CCNCc2ccc([NH])cc2)C1,299
C-C,CNc1ccc(CNCCC2C[CH]CC2)cc1 + C[C](C)C,348
C-H,CNc1ccc([CH]NCCC2CCC(C(C)(C)C)C2)cc1 + [H],350
C-C,[CH2]NCc1ccc(NC)cc1 + [CH2]C1CCC(C(C)(C)C)C1,350
C-N,CNc1ccc(C[NH])cc1 + [CH2]CC1CCC(C(C)(C)C)C1,358
N-H,C[N]c1ccc(CNCCC2CCC(C(C)(C)C)C2)cc1 + [H],365
C-C,CNc1ccc(CNCCC2CCC([C](C)C)C2)cc1 + [CH3],365
C-C,[CH2]CNCc1ccc(NC)cc1 + CC(C)(C)C1C[CH]CC1,370
C-H,CNc1ccc(CN[CH]CC2CCC(C(C)(C)C)C2)cc1 + [H],387
C-H,[CH2]Nc1ccc(CNCCC2CCC(C(C)(C)C)C2)cc1 + [H],388
N-H,CNc1ccc(C[N]CCC2CCC(C(C)(C)C)C2)cc1 + [H],388
C-H,CNc1ccc(CNCCC2CC[C](C(C)(C)C)C2)cc1 + [H],394
C-H,CNc1ccc(CNCC[C]2CCC(C(C)(C)C)C2)cc1 + [H],399
C-H,CNc1ccc(CNCCC2C[CH]C(C(C)(C)C)C2)cc1 + [H],401
C-H,CNc1ccc(CNCCC2[CH]CC(C(C)(C)C)C2)cc1 + [H],403
C-H,CNc1ccc(CNCCC2[CH]C(C(C)(C)C)CC2)cc1 + [H],410
C-C,CNc1cc[c]cc1 + [CH2]NCCC1CCC(C(C)(C)C)C1,411
C-H,CNc1ccc(CNC[CH]C2CCC(C(C)(C)C)C2)cc1 + [H],417
C-N,C[NH] + CC(C)(C)C1CCC(CCNCc2cc[c]cc2)C1,423
C-H,[CH2]C(C)(C)C1CCC(CCNCc2ccc(NC)cc2)C1 + [H],425
C-H,CNc1[c]cc(CNCCC2CCC(C(C)(C)C)C2)cc1 + [H],472
C-H,CNc1c[c]c(CNCCC2CCC(C(C)(C)C)C2)cc1 + [H],473

NCc1cccc(C(=O)O)c1C=O

bond,radicals formed,bond dissociation enthalpy (kJ/mol)
C-N,[NH2] + [CH2]c1cccc(C(=O)O)c1C=O,314
C-H,N[CH]c1cccc(C(=O)O)c1C=O + [H],325
C-H,NCc1cccc(C(=O)O)c1[C]=O + [H],359
C-C,NCc1[c]c(C(=O)O)ccc1 + [CH]=O,396
C-C,[CH2]N + O=Cc1[c]cccc1C(=O)O,403
N-H,[NH]Cc1cccc(C(=O)O)c1C=O + [H],420
C-C,NCc1ccc[c]c1C=O + O=[C]O,427
C-O,NCc1cccc([C]=O)c1C=O + [OH],453
O-H,NCc1cccc(C([O])=O)c1C=O + [H],459
C-H,NCc1[c]ccc(C(=O)O)c1C=O + [H],472
C-H,NCc1c[c]cc(C(=O)O)c1C=O + [H],473
C-H,NCc1cc[c]c(C(=O)O)c1C=O + [H],477

CC(=N)c1ccccc1

bond,radicals formed,bond dissociation enthalpy (kJ/mol)
C-C,[CH3] + N=[C]c1ccccc1,372
N-H,CC(=[N])c1ccccc1 + [H],383
C-H,[CH2]C(=N)c1ccccc1 + [H],391
C-C,C[C]=N + [c]1ccccc1,427
C-H,CC(=N)c1[c]cccc1 + [H],467
C-H,CC(=N)c1c[c]ccc1 + [H],471
C-H,CC(=N)c1cc[c]cc1 + [H],472